Bonds broken and formed, computed (isolated molecules, 298.15 K, bond dissociation enthalpies in kJ/mol, machine-learned potential, ±2 kJ/mol)

C#CC=CCc1ccc(C#N)cc1 + ClCl (chlorine) -> C#CC=CC(Cl)c1ccc(C#N)cc1 + Cl (hydrogen chloride)
Broken: C-H in C#CC=CCc1ccc(C#N)cc1 332.5, Cl-Cl in ClCl (chlorine) 242.0
Formed: C-Cl in C#CC=CC(Cl)c1ccc(C#N)cc1 258.5, H-Cl in Cl (hydrogen chloride) 431.1
ΔH = 574.5 - 689.6 = -115.1 kJ/mol

CSSCCCO + CCl (chloromethane) -> CSSCC(C)CO + Cl (hydrogen chloride)
Broken: C-H in CSSCCCO 414.1, C-Cl in CCl (chloromethane) 349.7
Formed: C-C in CSSCC(C)CO 370.1, H-Cl in Cl (hydrogen chloride) 431.1
ΔH = 763.8 - 801.2 = -37.4 kJ/mol

CC(Cl)N=[N+]=[N-] + CCl (chloromethane) -> C (methane) + [N-]=[N+]=NC(Cl)CCl
Broken: H-C in CC(Cl)N=[N+]=[N-] 428.9, C-Cl in CCl (chloromethane) 349.7
Formed: H-C in C (methane) 438.0, C-Cl in [N-]=[N+]=NC(Cl)CCl 344.9
ΔH = 778.6 - 782.9 = -4.3 kJ/mol